Conformers, calculated (gas phase, atoms numbered as in the SMILES, hydrogens last, ±0.4 kJ/mol)

O=C(O)c1ccc(C(F)(F)F)c2c1CC2:

conformer	shape	ΔE (kJ/mol)
1	O1-C2-O3-H16 0°; O1-C2-C4-C5 0°; C6-C7-C8-F9 -119°	0.00
2	O1-C2-O3-H16 0°; O1-C2-C4-C5 179°; C6-C7-C8-F9 7°	1.09
3	O1-C2-O3-H16 180°; O1-C2-C4-C5 0°; C6-C7-C8-F9 -138°	21.66

CN(C)CC(=O)OC(=O)Cc1ccc(Cl)cc1:

conformer	shape	ΔE (kJ/mol)
1	C1-N2-C4-C5 158°; N2-C4-C5-O6 146°; C4-C5-O7-C8 -39°; C5-O7-C8-O9 -32°; O7-C8-C10-C11 -117°	0.00
2	C1-N2-C4-C5 -163°; N2-C4-C5-O6 -144°; C4-C5-O7-C8 36°; C5-O7-C8-O9 36°; O7-C8-C10-C11 179°	4.00
3	C1-N2-C4-C5 65°; N2-C4-C5-O6 4°; C4-C5-O7-C8 -160°; C5-O7-C8-O9 -143°; O7-C8-C10-C11 39°	7.28
4	C1-N2-C4-C5 -64°; N2-C4-C5-O6 -8°; C4-C5-O7-C8 -75°; C5-O7-C8-O9 -6°; O7-C8-C10-C11 -78°	13.19
5	C1-N2-C4-C5 63°; N2-C4-C5-O6 6°; C4-C5-O7-C8 -57°; C5-O7-C8-O9 -15°; O7-C8-C10-C11 -78°	13.96

CC(=O)CC(=O)CC(=O)OC(C)=O:

conformer	shape	ΔE (kJ/mol)
1	C1-C2-C4-C5 90°; C2-C4-C5-O6 -110°; C4-C5-C7-C8 -169°; C5-C7-C8-O9 -131°; C7-C8-O10-C11 17°	0.00
2	C1-C2-C4-C5 173°; C2-C4-C5-O6 -118°; C4-C5-C7-C8 153°; C5-C7-C8-O9 135°; C7-C8-O10-C11 -19°	2.56
3	C1-C2-C4-C5 -67°; C2-C4-C5-O6 0°; C4-C5-C7-C8 -158°; C5-C7-C8-O9 -132°; C7-C8-O10-C11 16°	4.37
4	C1-C2-C4-C5 96°; C2-C4-C5-O6 -102°; C4-C5-C7-C8 164°; C5-C7-C8-O9 129°; C7-C8-O10-C11 -15°	4.43
5	C1-C2-C4-C5 -176°; C2-C4-C5-O6 133°; C4-C5-C7-C8 -29°; C5-C7-C8-O9 -32°; C7-C8-O10-C11 31°	5.06

COc1nc(F)co1:

conformer	shape	ΔE (kJ/mol)
1	C1-O2-C3-N4 0°	0.00
2	C1-O2-C3-N4 -179°	12.98

12
COc1nc(F)co1 conformer 1, 0.00 kJ/mol
C 0.368 -0.387 2.170
O 1.137 -0.162 0.981
C 0.408 0.023 -0.097
N -0.882 0.020 -0.214
C -1.045 0.264 -1.557
F -2.257 0.335 -2.067
C 0.132 0.402 -2.190
O 1.106 0.241 -1.214
H -0.268 0.471 2.369
H 1.096 -0.522 2.960
H -0.248 -1.274 2.053
H 0.452 0.590 -3.193

12
COc1nc(F)co1 conformer 2, 12.98 kJ/mol
C 0.758 0.697 1.943
O -0.455 0.097 1.479
C -0.517 -0.179 0.192
N -1.531 -0.705 -0.411
C -1.089 -0.781 -1.705
F -1.874 -1.277 -2.638
C 0.160 -0.305 -1.848
O 0.549 0.100 -0.577
H 0.928 1.649 1.444
H 0.611 0.849 3.004
H 1.603 0.035 1.768
H 0.856 -0.181 -2.651